Computed electron affinities of radicals (gas phase, 298.15 K, ±0.02 eV)

radical: anion; electron affinity (eV)
[CH2]S(=O)C(=O)C=CC(O)C(F)(F)F: [CH2-]S(=O)C(=O)C=CC(O)C(F)(F)F; 2.461
CS(=O)C(=O)C=CC([O])C(F)(F)F: CS(=O)C(=O)C=CC([O-])C(F)(F)F; 3.494